Geometry (computed, isolated molecules, Å, at the energy minimum)

C#CCc1ccc(-c2cccs2)o1, C11H8OS

21
C#CCc1ccc(-c2cccs2)o1 C11H8OS
C 1.9355 -2.9342 3.6622
C 1.3062 -2.0070 3.2212
C 0.5424 -0.8868 2.6799
C 0.5822 -0.8520 1.1907
C 1.1725 -1.6222 0.2457
C 0.8179 -1.0478 -1.0163
C 0.0369 0.0321 -0.7415
C -0.6338 1.0093 -1.5646
C -1.4909 2.0038 -1.1667
C -1.9747 2.7757 -2.2562
C -1.4776 2.3567 -3.4565
S -0.4154 1.0248 -3.2725
O -0.1163 0.1646 0.6101
H 2.4881 -3.7491 4.0593
H 0.9377 0.0503 3.0778
H -0.4942 -0.9565 3.0162
H 1.7794 -2.4894 0.4322
H 1.0969 -1.3934 -1.9964
H -1.7589 2.1630 -0.1343
H -2.6603 3.6021 -2.1536
H -1.6735 2.7558 -4.4368

Rotational constants (GHz): 2.786, 0.316, 0.284

COC(=O)[C@@H]1[C@H](/C=C/[C@@H]2CSC[C@H](S)C2)NCS[C@H]1O, C13H21NO3S3

41
COC(=O)[C@@H]1[C@H](/C=C/[C@@H]2CSC[C@H](S)C2)NCS[C@H]1O C13H21NO3S3
C 0.5997 -0.3044 -4.6267
O 1.1893 -1.0923 -3.5844
C 1.5071 -0.3998 -2.4807
O 1.3161 0.7840 -2.3595
C 2.0670 -1.3129 -1.4143
C 0.9107 -1.8346 -0.5068
C 0.1016 -0.7094 0.0973
C -0.5547 -0.7981 1.2542
C -1.4227 0.2724 1.8553
C -2.8558 -0.2569 1.9546
S -3.9560 0.8611 2.8466
C -3.6805 2.3219 1.8198
C -2.2074 2.6894 1.7497
S -1.9602 4.1958 0.7528
C -1.3748 1.5927 1.0917
N 1.3652 -2.7697 0.5149
C 2.3783 -2.2432 1.3935
S 3.9265 -1.7444 0.5570
C 3.1534 -0.5994 -0.6355
O 4.1312 -0.1918 -1.5584
H -0.3302 0.1403 -4.2818
H 0.4180 -0.9923 -5.4437
H 1.2815 0.4852 -4.9298
H 2.5178 -2.1737 -1.9089
H 0.2502 -2.3997 -1.1698
H 0.0523 0.2008 -0.4860
H -0.4890 -1.7242 1.8174
H -1.0780 0.4536 2.8794
H -3.2528 -0.4374 0.9529
H -2.8812 -1.2003 2.4997
H -4.2620 3.1231 2.2742
H -4.0688 2.1493 0.8145
H -1.8323 2.8763 2.7562
H -2.6978 5.0098 1.5169
H -0.3400 1.9296 1.0085
H -1.7439 1.4399 0.0719
H 1.7025 -3.6159 0.0744
H 1.9794 -1.3832 1.9260
H 2.6669 -2.9993 2.1192
H 2.7340 0.2536 -0.0969
H 4.7395 0.4044 -1.1153

Rotational constants (GHz): 0.358, 0.132, 0.116

C#C[C@@H]1CCN(C(=O)O)C(=O)C1, C8H9NO3

21
C#C[C@@H]1CCN(C(=O)O)C(=O)C1 C8H9NO3
C -2.8320 -1.7753 -2.1432
C -1.9356 -1.4375 -1.4121
C -0.8550 -0.9917 -0.5362
C -1.3317 0.0018 0.5162
C -0.2052 0.3112 1.4751
N 1.0401 0.6956 0.7858
C 2.0035 1.3153 1.6516
O 1.7348 1.4874 2.8073
O 3.1439 1.6585 1.0958
C 1.3038 0.3891 -0.5239
O 2.3633 0.6883 -1.0714
C 0.2465 -0.3114 -1.3420
H -3.6208 -2.0836 -2.7835
H -0.4408 -1.8666 -0.0264
H -2.1677 -0.4030 1.0839
H -1.6788 0.9093 0.0183
H 0.0066 -0.5532 2.1061
H -0.4671 1.1304 2.1368
H 3.1183 1.3878 0.1418
H 0.7709 -1.0049 -1.9952
H -0.1967 0.4524 -1.9847

Rotational constants (GHz): 2.258, 0.567, 0.463

COCCOC(=O)OCC1CC1, C8H14O4

26
COCCOC(=O)OCC1CC1 C8H14O4
C -1.0894 4.4784 0.8473
O 0.0239 3.6166 0.8348
C 0.1140 2.9104 -0.3784
C 1.2808 1.9620 -0.3042
O 1.0616 0.9036 0.6381
C 0.2991 -0.0923 0.1923
O -0.1918 -0.1659 -0.9068
O 0.1721 -0.9774 1.1761
C -0.5793 -2.1657 0.8571
C 0.3097 -3.2592 0.3620
C -0.3034 -4.3113 -0.5213
C 0.6661 -3.3186 -1.0961
H -2.0221 3.9205 0.7219
H -1.0996 4.9814 1.8095
H -1.0200 5.2260 0.0507
H -0.8088 2.3573 -0.5789
H 0.2813 3.6018 -1.2149
H 1.4793 1.5385 -1.2864
H 2.1585 2.4819 0.0684
H -1.3396 -1.9201 0.1181
H -1.0557 -2.4393 1.7954
H 1.0608 -3.5913 1.0648
H -1.3464 -4.1974 -0.7780
H 0.0234 -5.3309 -0.3911
H 1.6524 -3.6720 -1.3530
H 0.2732 -2.5371 -1.7273

Rotational constants (GHz): 2.788, 0.353, 0.344

C#Cc1ccc(Br)o1, C6H3BrO

11
C#Cc1ccc(Br)o1 C6H3BrO
C -0.2411 -2.7389 -1.3641
C -0.1461 -1.6619 -0.8285
C -0.0524 -0.4051 -0.1938
C -0.8812 0.2627 0.6553
C -0.2398 1.5000 0.9644
C 0.9276 1.4791 0.2743
Br 2.3019 2.7107 0.1517
O 1.0739 0.3422 -0.4373
H -0.3239 -3.6862 -1.8363
H -1.8308 -0.0932 1.0116
H -0.5880 2.2905 1.6027

Rotational constants (GHz): 4.693, 0.672, 0.588

CN[C@@]1(NN)C[C@@H](S(=O)(=O)C[N+](=O)[O-])C[C@@]1(O)NN, C7H18N6O5S

37
CN[C@@]1(NN)C[C@@H](S(=O)(=O)C[N+](=O)[O-])C[C@@]1(O)NN C7H18N6O5S
C -0.0044 0.8428 -3.5340
N -0.8817 0.4160 -2.4560
C -0.2178 -0.1372 -1.2966
N 0.6254 -1.3211 -1.5459
N -0.0706 -2.3413 -2.2643
C 0.6979 0.8447 -0.5689
C 0.8535 0.1798 0.8166
S 1.1026 1.4430 2.0361
O 2.3346 2.1100 1.7419
O -0.0963 2.1884 2.2642
C 1.3363 0.5375 3.5799
N 2.6492 -0.1511 3.6222
O 2.7624 -1.1548 2.9299
O 3.5143 0.3292 4.3293
C -0.3889 -0.6968 1.0498
C -1.2539 -0.4764 -0.1954
O -2.0887 -1.5691 -0.5253
N -2.0532 0.7009 0.0185
N -2.9881 0.4895 1.0708
H 0.6787 0.0642 -3.9015
H -0.6102 1.1779 -4.3722
H 0.5989 1.6859 -3.2027
H -1.5638 -0.2541 -2.7901
H 1.4499 -1.0245 -2.0570
H -0.0684 -2.1681 -3.2648
H 0.4117 -3.2130 -2.0961
H 0.1922 1.8045 -0.4982
H 1.6631 0.9792 -1.0551
H 1.7641 -0.4124 0.8563
H 1.3126 1.2881 4.3628
H 0.5531 -0.2064 3.6848
H -0.9725 -0.4134 1.9232
H -0.0976 -1.7401 1.1314
H -1.5798 -2.1593 -1.1032
H -2.5046 0.9458 -0.8545
H -3.8164 0.0159 0.7312
H -3.2435 1.3958 1.4331

Rotational constants (GHz): 0.578, 0.225, 0.212